# Tautomeric equilibria, calculated (isolated molecules, 298.15 K, from a machine-learned potential, ±1.4 kJ/mol)

| tautomer A | tautomer B | ΔH (A to B) (kJ/mol) | ΔG (A to B) (kJ/mol) |
| --- | --- | --- | --- |
| OC(Cl)=CC1CC1 | O=C(Cl)CC1CC1 | -76.7 | -73.9 |
| OC(Cl)=CC1CCC1 | O=C(Cl)CC1CCC1 | -79.6 | -77.6 |
| OCCC=C(O)Cl | O=C(Cl)CCCO | -83.0 | -82.2 |
| OC=C(O)Cl | O=C(Cl)CO | -72.9 | -74.6 |
| O=CC(O)Cl | O=C(Cl)CO | -32.2 | -34.9 |
| [O-][N+](O)=C=C(O)Cl | O=C(Cl)C[N+](=O)[O-] | -224.1 | -221.3 |
| O=[N+]([O-])C=C(O)Cl | O=C(Cl)C[N+](=O)[O-] | -29.6 | -35.6 |
| O=C(Cl)C=[N+]([O-])O | O=C(Cl)C[N+](=O)[O-] | -21.2 | -26.9 |
| OC(Cl)=C[SiH3] | O=C(Cl)C[SiH3] | -74.6 | -72.9 |